# Computed conformers of O=C(OCF)OCB(O)O (gas phase, atoms numbered as in the SMILES, hydrogens last, ±0.1 kcal/mol)

conformer	shape	ΔE (kcal/mol)
1	O1-C2-O3-C4 3°; C2-O3-C4-F5 82°; O1-C2-O6-C7 -6°; C2-O6-C7-B8 73°; O6-C7-B8-O9 129°; hydrogen bond O10-H···O1 1.90 Å	0.00
2	O1-C2-O3-C4 -4°; C2-O3-C4-F5 -83°; O1-C2-O6-C7 5°; C2-O6-C7-B8 -76°; O6-C7-B8-O9 -125°; hydrogen bond O10-H···O1 1.93 Å	3.22
3	O1-C2-O3-C4 5°; C2-O3-C4-F5 83°; O1-C2-O6-C7 -1°; C2-O6-C7-B8 -57°; O6-C7-B8-O9 155°	3.85
4	O1-C2-O3-C4 0°; C2-O3-C4-F5 -178°; O1-C2-O6-C7 -1°; C2-O6-C7-B8 -74°; O6-C7-B8-O9 -22°	5.56
5	O1-C2-O3-C4 175°; C2-O3-C4-F5 -77°; O1-C2-O6-C7 -1°; C2-O6-C7-B8 -58°; O6-C7-B8-O9 157°	6.65